Calculated bond dissociation enthalpies (isolated molecules, 298.15 K, ±2 kJ/mol):

**O=C=CC1CCC1**

| bond | radicals formed | bond dissociation enthalpy (kJ/mol) |
| --- | --- | --- |
| C-H | O=C=C[C]1CCC1 + hydrogen atom ([H]) | 376 |
| C-C | [CH]=C=O + [CH]1CCC1 | 393 |
| C-H | O=C=CC1C[CH]C1 + hydrogen atom ([H]) | 421 |
| C-H | O=C=CC1[CH]CC1 + hydrogen atom ([H]) | 422 |
| C-H | O=C=[C]C1CCC1 + hydrogen atom ([H]) | 422 |

**CN(C)C=CC1CC1**

| bond | radicals formed | bond dissociation enthalpy (kJ/mol) |
| --- | --- | --- |
| C-N | methyl radical ([CH3]) + C[N]C=CC1CC1 | 273 |
| C-H | [CH2]N(C)C=CC1CC1 + hydrogen atom ([H]) | 380 |
| C-H | CN(C)C=C[C]1CC1 + hydrogen atom ([H]) | 391 |
| C-N | C[N]C + [CH]=CC1CC1 | 394 |
| C-H | CN(C)[C]=CC1CC1 + hydrogen atom ([H]) | 446 |
| C-H | CN(C)C=[C]C1CC1 + hydrogen atom ([H]) | 451 |
| C-H | CN(C)C=CC1[CH]C1 + hydrogen atom ([H]) | 454 |
| C-C | [CH]=CN(C)C + [CH]1CC1 | 461 |

**CN(C)c1ccc2cc(-c3ccccc3)oc2c1**

| bond | radicals formed | bond dissociation enthalpy (kJ/mol) |
| --- | --- | --- |
| C-N | methyl radical ([CH3]) + C[N]c1ccc2cc(-c3ccccc3)oc2c1 | 279 |
| C-H | [CH2]N(C)c1ccc2cc(-c3ccccc3)oc2c1 + hydrogen atom ([H]) | 376 |
| C-N | C[N]C + [c]1ccc2cc(-c3ccccc3)oc2c1 | 394 |
| C-H | CN(C)c1[c]cc2cc(-c3ccccc3)oc2c1 + hydrogen atom ([H]) | 466 |
| C-H | CN(C)c1ccc2cc(-c3c[c]ccc3)oc2c1 + hydrogen atom ([H]) | 471 |
| C-H | CN(C)c1ccc2cc(-c3[c]cccc3)oc2c1 + hydrogen atom ([H]) | 471 |
| C-H | CN(C)c1ccc2cc(-c3cc[c]cc3)oc2c1 + hydrogen atom ([H]) | 473 |
| C-H | CN(C)c1c[c]c2cc(-c3ccccc3)oc2c1 + hydrogen atom ([H]) | 473 |
| C-H | CN(C)c1[c]c2oc(-c3ccccc3)cc2cc1 + hydrogen atom ([H]) | 477 |
| C-H | CN(C)c1ccc2[c]c(-c3ccccc3)oc2c1 + hydrogen atom ([H]) | 500 |
| C-C | CN(C)c1ccc2c[c]oc2c1 + phenyl radical ([c]1ccccc1) | 536 |

**O=C(O)C1CCC(C(=O)O)CC1**

| bond | radicals formed | bond dissociation enthalpy (kJ/mol) |
| --- | --- | --- |
| C-H | O=C(O)[C]1CCC(C(=O)O)CC1 + hydrogen atom ([H]) | 381 |
| C-C | O=[C]O + O=C(O)C1CC[CH]CC1 | 385 |
| C-H | O=C(O)C1[CH]CC(C(=O)O)CC1 + hydrogen atom ([H]) | 418 |
| C-O | O=[C]C1CCC(C(=O)O)CC1 + hydroxyl radical ([OH]) | 457 |
| O-H | [O]C(=O)C1CCC(C(=O)O)CC1 + hydrogen atom ([H]) | 459 |

**C=NCS(C)=O**

| bond | radicals formed | bond dissociation enthalpy (kJ/mol) |
| --- | --- | --- |
| C-S | [CH2]N=C + C[S]=O | 177 |
| C-S | C=NC[S]=O + methyl radical ([CH3]) | 234 |
| C-N | C=[N] + [CH2]S(C)=O | 308 |
| C-H | C=N[CH]S(C)=O + hydrogen atom ([H]) | 374 |
| C-H | [CH]=NCS(C)=O + hydrogen atom ([H]) | 417 |
| C-H | [CH2]S(=O)CN=C + hydrogen atom ([H]) | 427 |

**C=CC(OC(C)=N)[Si](C)(C)C**

| bond | radicals formed | bond dissociation enthalpy (kJ/mol) |
| --- | --- | --- |
| C-O | C=C[CH][Si](C)(C)C + CC(=N)[O] | 258 |
| C-Si | C=C[CH]OC(C)=N + C[Si](C)C | 298 |
| C-H | C=C[C](OC(C)=N)[Si](C)(C)C + hydrogen atom ([H]) | 344 |
| C-O | C=CC([O])[Si](C)(C)C + C[C]=N | 358 |
| C-Si | C=CC(OC(C)=N)[Si](C)C + methyl radical ([CH3]) | 388 |
| C-C | vinyl radical ([CH]=C) + CC(=N)O[CH][Si](C)(C)C | 394 |
| C-C | C=CC(O[C]=N)[Si](C)(C)C + methyl radical ([CH3]) | 395 |
| C-H | [CH2]C(=N)OC(C=C)[Si](C)(C)C + hydrogen atom ([H]) | 402 |
| N-H | C=CC(OC(C)=[N])[Si](C)(C)C + hydrogen atom ([H]) | 409 |
| C-H | [CH2][Si](C)(C)C(C=C)OC(C)=N + hydrogen atom ([H]) | 424 |
| C-H | C=[C]C(OC(C)=N)[Si](C)(C)C + hydrogen atom ([H]) | 451 |
| C-H | [CH]=CC(OC(C)=N)[Si](C)(C)C + hydrogen atom ([H]) | 468 |